# Tautomeric equilibria (calculated, gas phase, 298.15 K, ±1.5 kJ/mol)

tautomer A	tautomer B	ΔH (A to B) (kJ/mol)	ΔG (A to B) (kJ/mol)	B at equilibrium (%)
N=C(O)NC(F)(F)F	NC(=O)NC(F)(F)F	-74.6	-75.5	>99
NC(O)=NC(F)(F)F	NC(=O)NC(F)(F)F	-34.2	-34.3	>99